Geometry and vibrations, computed (isolated molecules, Å, at the energy minimum):

**C#C[C@@]1(C(=O)O)NC[C@@H]([C@H](Cl)Nc2cnno2)[C@@]1(C(C)=O)C(N)=O, C13H14ClN5O5**

Frequencies (harmonic, cm-1): 21, 37, 49, 52, 67, 82, 92, 108, 110, 125, 139, 143, 149, 157, 173, 198, 209, 237, 260, 279, 291, 314, 333, 350, 385, 399, 421, 444, 465, 489, 501, 528, 536, 544, 574, 584, 608, 623, 639, 650, 662, 668, 679, 688, 705, 724, 733, 742, 763, 776, 794, 845, 904, 923, 957, 971, 1006, 1013, 1034, 1048, 1072, 1092, 1112, 1124, 1129, 1157, 1169, 1188, 1196, 1216, 1234, 1249, 1269, 1310, 1319, 1337, 1347, 1361, 1373, 1396, 1400, 1427, 1439, 1465, 1465, 1491, 1528, 1534, 1618, 1656, 1756, 1772, 1832, 2170, 3052, 3060, 3112, 3122, 3132, 3157, 3170, 3303, 3448, 3511, 3525, 3552, 3677, 3716
Zero-point energy: 7.609 eV
Entropy at 298.15 K (vibrations below 60 cm^-1 counted as 60): 670.0 J/(mol K)
Rotational constants (GHz): 0.424, 0.166, 0.151

38
C13H14ClN5O5
H 0.4513 1.8026 -2.4506
C -0.5854 2.7244 0.9731
O 1.9525 0.9313 -0.6758
O -1.4950 -0.1399 2.9105
C -0.2469 3.8813 0.9742
H -0.8334 -1.1004 -2.0458
C 1.6993 0.8823 2.3747
C -2.3932 -0.3357 0.0735
C -0.5985 -1.6566 -1.1457
H 1.0073 1.2230 3.1464
C 0.7385 0.8766 -0.6858
C 2.6541 -2.9410 -2.4615
C -1.0394 1.3344 1.0630
N 2.8180 -3.0523 -3.8122
O 1.3868 -1.3243 1.5617
H 3.4022 -3.2408 -1.7545
N -0.0253 1.3039 -1.7190
H 0.0743 4.8944 0.9433
O -1.8288 2.0176 3.2903
H 2.5674 0.4431 2.8559
C -1.4420 0.9916 2.5199
H -3.0160 1.6156 0.4989
O 0.8348 -2.1763 -3.4373
C 1.4153 -2.3897 -2.2734
C -0.0355 0.2736 0.5094
H -1.6126 2.8514 2.8501
H -0.9052 -1.6331 0.9454
H -1.0068 1.4756 -1.5541
H 1.9943 1.7368 1.7702
N 0.7605 -2.0153 -1.1440
H -2.8912 -0.5600 -0.8676
N -2.1931 1.1186 0.1800
C 1.0521 -0.1627 1.5128
C -0.9713 -0.9164 0.1308
Cl -1.7102 -3.1184 -1.2427
H 1.1800 -2.2307 -0.2503
N 1.8344 -2.6443 -4.4523
H -2.9931 -0.7401 0.8885

**C#C[C@@]1(C(=O)O)NC[C@H]([C@@H](Cl)Nc2cnno2)[C@@]1(C(C)=O)C(N)=O, C13H14ClN5O5**

Frequencies (harmonic, cm-1): 25, 36, 51, 52, 64, 83, 93, 101, 114, 123, 131, 144, 166, 183, 195, 208, 218, 234, 244, 274, 303, 332, 342, 363, 394, 400, 410, 422, 452, 466, 468, 509, 564, 597, 607, 616, 635, 646, 651, 663, 669, 672, 683, 706, 713, 722, 745, 752, 765, 773, 798, 848, 898, 934, 964, 972, 994, 1024, 1026, 1049, 1059, 1085, 1098, 1120, 1126, 1153, 1172, 1189, 1196, 1216, 1221, 1258, 1288, 1306, 1312, 1336, 1362, 1392, 1397, 1408, 1418, 1425, 1458, 1468, 1486, 1509, 1515, 1560, 1638, 1640, 1723, 1738, 1786, 2178, 3050, 3079, 3098, 3112, 3132, 3135, 3169, 3304, 3458, 3478, 3519, 3524, 3693, 3752
Zero-point energy: 7.627 eV
Entropy at 298.15 K (vibrations below 60 cm^-1 counted as 60): 666.5 J/(mol K)
Rotational constants (GHz): 0.405, 0.167, 0.153

38
C13H14ClN5O5
C -2.0537 -0.8127 -1.2144
H -0.9750 1.0388 -1.6217
N 1.5717 0.1947 -1.6083
H -1.8594 -2.0100 0.4098
C -0.1245 1.8203 0.5625
H 1.5066 0.2384 2.6180
C 1.7721 -0.0567 1.6015
C 0.5430 -0.6002 0.9329
C -1.9421 -0.0969 0.9803
H -4.3739 2.7217 0.6728
C 3.1868 -1.4614 -2.5466
Cl -0.0179 -0.6061 -3.6504
N -0.2808 2.3435 1.7849
O -2.4361 -1.6594 2.7182
C -0.7901 0.0762 -1.1489
N 4.5544 -1.4106 -2.6038
O 0.3793 2.4507 -0.3612
H 2.5190 -0.8439 1.6409
H -1.9002 -1.7047 -1.8166
C -2.8996 1.0145 0.8877
H -2.8754 -0.2503 -1.6532
H 2.6188 -2.2847 -2.9322
C 0.3978 -0.5408 -1.8686
O -1.2527 0.1453 3.2828
N 5.0087 -0.3481 -2.1421
H 0.0079 3.2956 1.9209
H -0.6810 1.8079 2.5404
O 0.3447 -1.7972 0.8588
H 0.5462 -1.5842 -1.5989
C -1.8318 -0.5107 2.4486
N -2.4043 -1.1957 0.1511
C -0.5372 0.3521 0.3673
O 3.8475 0.4564 -1.6934
H 2.1661 0.8172 1.0892
C -3.6810 1.9226 0.7718
H -2.3042 -1.8295 3.6611
C 2.7901 -0.2864 -1.9729
H 1.4602 1.1942 -1.4683

**C#CC1(C(=O)OC)CCCCC1, C10H14O2**

Frequencies (harmonic, cm-1): 30, 93, 113, 134, 145, 157, 199, 252, 282, 309, 326, 384, 412, 433, 477, 506, 560, 644, 651, 657, 763, 797, 800, 845, 862, 922, 940, 957, 992, 1020, 1061, 1083, 1100, 1115, 1173, 1186, 1199, 1221, 1226, 1284, 1305, 1310, 1322, 1352, 1377, 1388, 1391, 1396, 1478, 1483, 1490, 1492, 1497, 1498, 1508, 1510, 1792, 2168, 3020, 3027, 3036, 3037, 3053, 3065, 3080, 3084, 3089, 3108, 3110, 3147, 3180, 3464
Zero-point energy: 6.048 eV
Entropy at 298.15 K (vibrations below 60 cm^-1 counted as 60): 449.5 J/(mol K)
Rotational constants (GHz): 1.578, 0.659, 0.620

26
C10H14O2
C -0.6754 1.1259 1.1544
H 0.1538 -3.0763 -0.6054
H 2.2893 -2.0625 0.1162
O -0.0521 1.7814 1.9483
H 0.0219 -1.4179 1.2220
H 3.2166 -0.0962 -1.0536
O -2.0034 0.9658 1.2055
H -0.0700 -1.8102 -1.8013
C -0.6772 0.7887 -1.2581
H 1.6434 1.6439 -0.2187
C 0.3547 -2.0256 -0.8179
C -0.0612 0.3419 -0.0034
C -2.6422 1.6650 2.2787
C 1.4552 0.5869 -0.0358
C 1.8555 -1.7615 -0.8422
H -2.2525 1.3264 3.2350
H 1.8464 0.3600 0.9575
H -2.4724 2.7343 2.1838
H -3.6972 1.4340 2.1889
H 2.3329 -2.3688 -1.6119
H -1.5832 1.4815 -3.2171
H -1.4200 -1.3267 0.2108
C -0.3443 -1.1613 0.2234
H 1.7930 0.0001 -2.0759
C -1.1542 1.1546 -2.3029
C 2.1426 -0.2833 -1.0801

**C#C[C@@]1(C(=O)OC)CCS[C@H](C(F)F)C1, C10H12F2O2S**

Frequencies (harmonic, cm-1): 31, 59, 70, 85, 96, 114, 152, 158, 172, 196, 247, 258, 277, 317, 325, 370, 406, 420, 468, 476, 538, 562, 650, 656, 661, 702, 718, 740, 798, 810, 883, 925, 936, 952, 989, 1040, 1066, 1089, 1107, 1123, 1144, 1184, 1186, 1199, 1221, 1251, 1268, 1287, 1307, 1314, 1348, 1373, 1390, 1409, 1419, 1472, 1476, 1479, 1491, 1497, 1507, 1795, 2168, 3053, 3059, 3061, 3062, 3068, 3103, 3114, 3121, 3123, 3151, 3185, 3458
Zero-point energy: 5.665 eV
Entropy at 298.15 K (vibrations below 60 cm^-1 counted as 60): 523.4 J/(mol K)
Rotational constants (GHz): 0.724, 0.386, 0.327

27
C10H12F2O2S
H 1.4129 -0.3119 0.9121
H -0.4885 -4.3141 -1.0060
C -0.0029 1.1078 1.6722
H 1.7384 1.0360 -1.2491
S 0.9166 2.5726 1.1282
H 0.0979 1.7934 3.7410
O 1.1697 -1.2831 -2.2608
C -1.5078 0.1925 -0.7532
C 0.0992 -3.5537 -1.5060
C 0.3392 -0.1279 0.8538
H 1.1621 -3.7447 -1.3857
H 0.3710 1.2829 -2.3269
F 1.5520 0.4976 3.3496
C 0.2722 0.8991 3.1442
C 0.3655 -1.2441 -1.3674
H -0.7147 2.7596 -0.6226
O -0.2562 -2.3179 -0.8728
H -1.0705 1.3239 1.5881
H -0.1399 -3.5138 -2.5651
C 0.3533 2.5428 -0.5893
H -0.1851 -0.9902 1.2634
H 0.8796 3.3596 -1.0796
F -0.5327 -0.0903 3.6173
H -3.7472 0.4998 -0.9292
C 0.6664 1.2264 -1.2790
C -2.6971 0.3652 -0.8444
C -0.0535 0.0326 -0.6326

**C#C[C@@]1(C(=O)OC)CS[C@@H](Cl)N[C@@]1(F)S, C8H9ClFNO2S2**

Frequencies (harmonic, cm-1): 34, 52, 84, 106, 123, 135, 148, 154, 178, 208, 231, 255, 261, 285, 310, 330, 365, 384, 400, 408, 469, 472, 486, 576, 641, 658, 674, 700, 736, 761, 809, 823, 834, 848, 896, 955, 996, 1020, 1079, 1101, 1128, 1158, 1180, 1185, 1220, 1233, 1267, 1291, 1302, 1316, 1464, 1477, 1479, 1497, 1505, 1796, 2179, 2703, 3070, 3089, 3130, 3149, 3155, 3189, 3459, 3523
Zero-point energy: 4.472 eV
Entropy at 298.15 K (vibrations below 60 cm^-1 counted as 60): 530.8 J/(mol K)
Rotational constants (GHz): 0.785, 0.316, 0.290

24
C8H9ClFNO2S2
C 0.8021 -0.6952 2.6325
H -2.9110 2.5632 0.0608
H -3.2020 2.2213 1.7911
C 0.3469 0.2119 0.1692
O -1.5413 1.3575 1.0475
C -0.5389 1.4686 0.1786
O -0.3458 2.4242 -0.5234
S 2.8539 -0.7582 -0.6350
F -0.5464 -0.3328 -1.9376
N 0.4639 -2.0713 -0.9136
S -1.9239 -1.4155 0.0185
C -0.3438 -0.9005 -0.6950
C 1.7234 -1.8205 -1.5702
H 2.1651 1.3695 0.1053
Cl 2.5399 -3.3684 -1.8315
H -1.9344 3.3807 1.2960
H 0.9927 -1.0589 3.6119
H 1.5279 -1.3821 -2.5437
H -2.0081 -2.4562 -0.8193
C -2.4571 2.4627 1.0430
H 0.6099 -2.5532 -0.0333
H 1.4741 1.0313 -1.4775
C 1.6807 0.6059 -0.4991
C 0.5722 -0.2837 1.5246

**C#C[C@@]1(C(=O)OC)CS[C@H](Cl)N[C@@]1(F)S, C8H9ClFNO2S2**

Frequencies (harmonic, cm-1): 32, 71, 96, 107, 118, 135, 142, 164, 197, 221, 237, 259, 263, 294, 307, 328, 360, 387, 391, 418, 439, 471, 552, 582, 621, 654, 657, 669, 703, 723, 765, 799, 824, 842, 885, 961, 996, 1013, 1071, 1099, 1117, 1152, 1186, 1204, 1221, 1240, 1281, 1287, 1311, 1353, 1464, 1478, 1497, 1507, 1522, 1800, 2181, 2727, 3070, 3076, 3139, 3156, 3159, 3188, 3462, 3544
Zero-point energy: 4.474 eV
Entropy at 298.15 K (vibrations below 60 cm^-1 counted as 60): 527.4 J/(mol K)
Rotational constants (GHz): 0.623, 0.361, 0.326

24
C8H9ClFNO2S2
C -1.1425 1.2180 0.3366
H -2.5295 -2.6091 1.6684
C -0.8270 -1.0006 -0.7520
S -0.9358 -1.0812 2.4396
H -2.5728 2.9208 0.7674
O 1.1772 0.6819 -1.9011
H 3.3758 2.6842 0.2411
Cl -0.5566 -3.7713 1.1913
F 0.2332 -1.8424 -1.0830
C 0.9867 0.7748 -0.7192
N -1.8336 -1.6872 -0.0174
O 1.7638 1.4841 0.1022
S -1.6757 -0.4896 -2.2707
H -2.3177 -2.3370 -0.6229
H 0.8497 0.3567 1.9613
C -1.5870 -2.2550 1.2654
H 1.0944 -1.2148 1.1769
C 0.3677 -0.4319 1.3923
C -1.8930 2.1302 0.5672
C -0.1820 0.1473 0.0705
H -0.5431 -0.2266 -2.9290
H 3.4778 1.4743 -1.0710
C 2.8360 2.1795 -0.5509
H 2.4341 2.8949 -1.2630